## Proton affinities, calculated (isolated molecules, 298.15 K, ±2 kJ/mol)

### O=C(O)c1cccc(OCC(F)(F)F)c1

ion formed: atom, proton affinity (kJ/mol)
OC(=[OH+])c1cccc(OCC(F)(F)F)c1: O, 815
O=C(O)c1cccc([OH+]CC(F)(F)F)c1: O, 733

### O=S(=O)(CO)NCc1ccccc1

O=S(=[OH+])(CO)NCc1ccccc1: O, 822
O=S(=O)(C[OH2+])NCc1ccccc1: O, 806

### COc1ccc(F)[nH]1

C[OH+]c1ccc(F)[nH]1: O, 750